Molecules relaxed and distorted, calculated positions (Å). Atoms in the order of the SMILES, hydrogens last

## CC(=O)/C(=C\c1ccco1)C1CC1

Relaxed:
atom x y z
C1 -1.738 -0.957 2.193
C2 -0.483 -0.807 1.367
O3 0.559 -1.323 1.730
C4 -0.583 -0.011 0.117
C5 0.474 0.563 -0.502
C6 1.889 0.590 -0.231
C7 2.809 -0.032 0.571
C8 4.075 0.544 0.266
C9 3.847 1.471 -0.699
O10 2.538 1.516 -1.022
C11 -1.956 0.207 -0.429
C12 -2.201 0.273 -1.907
C13 -2.673 -0.922 -1.127
H14 -2.165 0.020 2.424
H15 -2.490 -1.513 1.634
H16 -1.493 -1.482 3.110
H17 0.232 1.172 -1.365
H18 2.590 -0.813 1.271
H19 5.025 0.296 0.702
H20 4.488 2.147 -1.235
H21 -2.594 0.841 0.175
H22 -1.355 0.130 -2.564
H23 -2.940 0.973 -2.264
H24 -3.731 -1.038 -0.954
H25 -2.121 -1.843 -1.259

32.6 kJ/mol higher:
atom x y z
C1 -1.767 -0.966 2.225
C2 -0.495 -0.792 1.381
O3 0.567 -1.312 1.729
C4 -0.582 -0.051 0.095
C5 0.450 0.567 -0.500
C6 1.889 0.610 -0.227
C7 2.792 -0.057 0.593
C8 4.056 0.539 0.273
C9 3.850 1.461 -0.678
O10 2.553 1.501 -1.047
C11 -1.959 0.176 -0.449
C12 -2.200 0.262 -1.868
C13 -2.676 -0.974 -1.109
H14 -2.167 0.058 2.414
H15 -2.489 -1.511 1.631
H16 -1.493 -1.460 3.119
H17 0.236 1.151 -1.378
H18 2.614 -0.799 1.287
H19 4.993 0.292 0.696
H20 4.506 2.143 -1.249
H21 -2.604 0.850 0.165
H22 -1.351 0.152 -2.570
H23 -2.905 0.991 -2.240
H24 -3.710 -1.054 -0.942
H25 -2.108 -1.858 -1.268

## CC[C@@H](CN)C[C@@H]1CO1

Relaxed:
atom x y z
C1 -0.851 -2.569 -1.417
C2 -0.102 -1.870 -0.291
C3 0.174 -0.388 -0.543
C4 -1.107 0.433 -0.690
N5 -1.870 0.456 0.560
C6 1.066 0.154 0.577
C7 1.385 1.613 0.459
C8 1.675 2.428 1.636
O9 0.405 2.524 0.985
H10 -0.347 -2.424 -2.374
H11 -1.869 -2.194 -1.514
H12 -0.914 -3.639 -1.233
H13 -0.666 -1.958 0.639
H14 0.857 -2.372 -0.133
H15 0.722 -0.294 -1.489
H16 -1.727 -0.020 -1.463
H17 -0.850 1.438 -1.042
H18 -2.827 0.720 0.373
H19 -1.488 1.174 1.163
H20 0.579 -0.016 1.541
H21 2.004 -0.409 0.588
H22 1.799 1.943 -0.489
H23 1.651 1.961 2.614
H24 2.298 3.308 1.545

402.5 kJ/mol higher:
atom x y z
C1 -0.853 -2.485 -1.352
C2 -0.196 -1.809 -0.234
C3 0.183 -0.316 -0.494
C4 -1.127 0.616 -0.730
N5 -1.846 0.427 0.586
C6 1.090 0.115 0.630
C7 1.269 1.627 0.453
C8 1.807 2.489 1.770
O9 0.452 2.429 1.126
H10 -0.230 -2.457 -2.322
H11 -1.837 -2.280 -1.534
H12 -0.881 -3.602 -1.201
H13 -0.672 -1.956 0.663
H14 0.838 -2.463 -0.098
H15 0.800 -0.404 -1.612
H16 -1.727 0.049 -1.526
H17 -0.935 1.552 -1.057
H18 -2.690 0.609 0.419
H19 -1.549 1.317 1.095
H20 0.629 -0.018 1.572
H21 2.029 -0.466 0.651
H22 1.775 1.870 -0.417
H23 1.671 2.180 2.627
H24 2.274 3.298 1.511

## CC(=O)O[C@@H](CS)c1ccc(C#N)cc1

169.3 kJ/mol higher:
atom x y z
C1 2.757 0.501 -2.419
C2 2.166 0.315 -1.026
O3 2.605 -0.334 -0.237
O4 1.108 1.103 -0.840
C5 0.483 1.153 0.474
C6 -0.312 2.378 0.629
S7 0.692 3.853 0.555
C8 -0.379 -0.086 0.564
C9 -1.275 -0.433 -0.376
C10 -2.145 -1.464 -0.316
C11 -2.048 -2.337 0.927
C12 -2.853 -3.486 0.971
N13 -3.642 -4.342 1.091
C14 -1.132 -1.978 1.833
C15 -0.325 -0.923 1.688
H16 2.952 1.534 -2.628
H17 1.928 0.054 -3.093
H18 3.621 -0.140 -2.451
H19 1.275 1.038 1.276
H20 -1.073 2.482 -0.211
H21 -0.855 2.300 1.572
H22 1.218 3.728 -0.618
H23 -1.299 0.130 -1.283
H24 -2.821 -1.720 -1.027
H25 -1.068 -2.612 2.743
H26 0.451 -0.722 2.554

Relaxed:
atom x y z
C1 2.697 0.456 -2.424
C2 2.171 0.344 -1.027
O3 2.598 -0.377 -0.166
O4 1.112 1.170 -0.844
C5 0.507 1.108 0.459
C6 -0.300 2.384 0.610
S7 0.710 3.884 0.640
C8 -0.368 -0.112 0.576
C9 -1.284 -0.420 -0.430
C10 -2.121 -1.518 -0.307
C11 -2.046 -2.318 0.835
C12 -2.909 -3.456 0.965
N13 -3.607 -4.375 1.066
C14 -1.130 -2.019 1.845
C15 -0.295 -0.919 1.707
H16 2.874 1.500 -2.674
H17 1.954 0.070 -3.118
H18 3.613 -0.116 -2.510
H19 1.297 1.070 1.208
H20 -1.051 2.449 -0.176
H21 -0.819 2.359 1.567
H22 1.199 3.750 -0.597
H23 -1.334 0.196 -1.317
H24 -2.830 -1.762 -1.084
H25 -1.071 -2.651 2.718
H26 0.433 -0.697 2.476